Electron affinities of radicals, calculated (gas phase, 298.15 K, from a machine-learned potential, ±2 kJ/mol)

radical	anion	electron affinity (kJ/mol)
[CH2]C(=O)c1cnc(N(C)C)nc1	[CH2-]C(=O)c1cnc(N(C)C)nc1	211.7
[CH2]C(=O)c1cnc(N)nc1	[CH2-]C(=O)c1cnc(N)nc1	216.5
CC(=O)c1cnc(C[O])nc1	CC(=O)c1cnc(C[O-])nc1	218.9
[CH2]C(=O)c1cnc(CO)nc1	[CH2-]C(=O)c1cnc(CO)nc1	253.0
[CH2]C(=O)c1cnc(Cl)nc1	[CH2-]C(=O)c1cnc(Cl)nc1	259.5
CC(=O)c1cnc([NH])nc1	CC(=O)c1cnc([NH-])nc1	300.9